Geometry (calculated, gas phase, Å, at the energy minimum):

48
C18H28N2
H -1.90 1.22 -4.94
H 0.49 1.74 2.89
H 1.42 -0.04 -2.53
H -1.30 2.91 -1.06
C 0.14 1.42 -1.65
H 0.13 -0.17 -4.64
C 1.11 1.74 1.99
H 0.67 -1.89 -0.69
H 0.03 -3.91 0.66
C -0.19 0.50 -3.86
H -1.19 -0.51 -0.89
C 1.80 2.67 -0.56
C -0.99 2.23 -1.84
C -0.73 -3.32 1.17
H -0.92 0.16 2.06
C -1.57 -0.34 0.12
H 1.97 -2.45 0.37
C 0.59 -1.14 1.36
C 0.20 1.40 0.81
H -1.37 -2.80 -0.84
H -0.66 -1.99 2.72
H -1.19 -3.99 1.90
C -2.45 -1.53 0.50
H 2.64 2.60 0.12
N 0.95 1.49 -0.46
H -3.38 -1.45 -0.07
H -2.60 2.77 -3.14
C 1.34 -1.60 0.11
H 1.97 -0.79 -0.26
H 1.06 -0.62 3.38
H -2.72 -1.49 1.55
C 1.59 -0.66 2.42
C -1.33 1.28 -4.03
C -1.80 -2.87 0.16
H 2.36 -1.43 2.52
C 0.54 0.57 -2.68
H -2.20 0.55 0.05
C 2.21 0.70 2.15
C -0.44 0.00 1.09
H 1.51 2.75 1.89
H 1.26 3.61 -0.36
H -2.56 -3.65 0.11
H 2.19 2.72 -1.57
H 2.83 0.67 1.25
N -0.06 -2.30 1.97
C -1.72 2.15 -3.01
H 2.87 0.98 2.97
H -0.63 2.12 0.81
SMILES: CN(c1ccccc1)[C@@H]1CCC[C@@]2(C)NCCCC[C@H]12

48
C18H28N2
C -3.35 3.57 -0.44
H 1.26 -2.99 -3.20
C -1.99 3.29 -0.57
C 0.21 -0.51 -0.02
H -3.76 4.39 -1.01
H 1.76 -0.64 -1.56
C 0.53 -2.90 -2.39
C -1.40 2.24 0.15
C 0.69 -1.73 0.81
H -0.26 -3.62 -2.62
H -1.40 3.91 -1.22
H 2.44 -2.39 1.86
H 3.53 -0.15 2.07
H -1.86 0.63 1.54
C 0.68 -0.49 -1.48
C 2.03 0.94 0.97
C -0.06 -1.49 -2.37
N 0.53 -3.03 0.15
C -4.17 2.81 0.38
C -3.60 1.76 1.09
C 2.16 -1.56 1.20
C 0.73 2.82 -0.84
N -0.04 1.99 0.04
C 0.54 0.82 0.70
H -0.09 -1.12 -3.39
H 0.38 2.77 -1.88
H -1.21 -2.03 1.80
H 1.77 2.51 -0.83
C -2.24 1.47 0.98
H 1.42 -4.39 -1.14
H -0.89 -0.58 -0.07
C -0.16 -1.85 2.07
C 2.46 -0.22 1.86
C 1.23 -3.32 -1.10
H 2.79 -1.63 0.32
H 0.08 0.79 1.69
H 1.96 -0.14 2.83
H 2.60 0.89 0.04
H 0.69 3.87 -0.53
H 2.21 -2.84 -1.05
H -4.21 1.14 1.73
H -1.10 -1.53 -2.03
H 0.18 -2.70 2.66
H -5.22 3.03 0.47
H -0.13 -0.97 2.70
H -0.46 -3.25 0.06
H 2.25 1.90 1.44
H 0.48 0.51 -1.87
SMILES: CN(c1ccccc1)[C@@H]1CCC[C@]2(C)NCCCC[C@H]12

26
C6H14NO2PS2
O 1.34 2.90 -0.68
H 1.98 -3.14 -1.35
H -1.53 4.35 -0.76
H 1.50 1.08 1.37
H 0.28 1.43 2.61
H 0.08 -3.56 1.14
C 1.57 -2.22 -0.93
C -0.46 1.48 0.56
H -1.55 -3.78 0.48
P -0.25 -2.33 -0.97
S 0.05 -0.82 1.77
N -1.03 3.53 -1.07
C -0.50 -3.70 0.23
C -0.74 -0.90 0.12
C 0.46 0.95 1.65
H -1.47 1.64 0.95
H 1.92 -1.39 -1.55
O 0.01 3.96 1.15
H -1.81 -1.00 0.28
S 0.11 3.08 0.03
H 0.54 0.44 -1.01
H -0.19 -4.64 -0.24
H 1.95 -2.09 0.09
H -0.63 3.64 -1.99
C -0.45 0.44 -0.55
H -1.19 0.66 -1.33
SMILES: CP(C)[C@@H]1C[C@H](S(N)(=O)=O)CS1

21
C6H9NO4S
C 1.18 0.95 -1.72
O 0.70 1.41 -0.48
H -0.95 -1.06 -0.86
C 0.89 0.56 0.57
C 0.19 0.29 2.87
H -1.23 -1.82 -2.45
H -3.02 -1.62 2.74
H -0.24 1.91 1.57
S -0.10 0.16 -2.70
H 0.21 0.93 3.75
O -1.25 1.01 -2.70
H 2.01 0.25 -1.59
N 0.38 1.12 1.70
O 0.56 -0.20 -3.92
O 1.44 -0.50 0.50
C -1.06 -0.48 2.83
C -2.10 -1.08 2.78
C -0.50 -1.32 -1.82
H 1.48 1.81 -2.31
H 0.39 -1.92 -1.69
H 1.03 -0.39 2.93
SMILES: C#CCNC(=O)OCS(C)(=O)=O

23
C10H10F2S
S -0.06 -1.09 -2.90
H 3.26 -1.50 -1.60
H 2.02 0.51 -0.45
H -0.53 1.59 2.77
C -2.08 0.77 -0.98
H -2.34 -0.28 -0.97
C 2.26 -1.19 -1.84
C -1.16 1.24 0.12
C -0.70 0.27 1.13
C 0.03 -0.44 3.36
F 1.25 -0.11 3.87
C -0.43 0.58 2.39
F -0.81 -0.51 4.43
H -0.57 -0.75 0.80
C 1.48 -1.82 -2.77
H 1.73 -2.67 -3.39
C 0.31 0.08 -1.69
H 0.11 -1.44 2.93
H -1.30 2.25 0.48
H -2.87 1.43 -1.30
C -0.66 1.12 -1.32
C 1.59 -0.11 -1.22
H -0.53 2.07 -1.82
SMILES: FC(F)/C=C/[C@@H]1C[C@@H]1c1cccs1

23
C10H10F2S
C -1.47 2.43 -0.98
H -0.62 -0.80 -1.02
C -1.08 0.01 0.97
H 2.22 -1.20 0.59
H -0.25 -2.54 1.80
F 1.10 -4.62 0.75
H -1.50 0.90 1.41
H 2.64 -3.42 1.14
C -0.54 0.10 -0.42
H -1.81 4.42 -1.89
C 1.63 -3.61 1.49
C -0.21 3.25 -2.74
H -2.25 2.43 -0.22
F 1.70 -4.07 2.77
C 0.75 -2.41 1.42
H 0.93 0.89 1.00
H 0.17 3.87 -3.53
S 0.47 1.70 -2.45
C 0.40 -0.02 0.77
C 1.19 -1.26 0.93
H -1.58 -0.91 1.25
C -0.62 1.37 -1.17
C -1.24 3.50 -1.88
SMILES: FC(F)/C=C/[C@@H]1C[C@H]1c1cccs1